## Reaction thermochemistry (computed, gas phase, 298.15 K, ±3 kJ/mol)

reaction: type | reaction enthalpy (kJ/mol) | Gibbs energy of reaction (kJ/mol)
C=CC(CC#N)OC#N + hydrogen, [H][H] ⇌ CCC(CC#N)OC#N: hydrogenation of the C=C bond | -137.5 | -100.3
C=CC(CC#N)OC#N + hydrogen chloride, Cl ⇌ CC(Cl)C(CC#N)OC#N: addition of hydrogen chloride to the C=C bond | -65.2 | -17.8
C=CC(CC#N)OC#N + water, O ⇌ C=CC(CC#N)OC(N)=O: addition of water to the C≡N bond | -178.3 | -129.4
C=CC(CC#N)OC#N + 1,3-butadiene, C=CC=C ⇌ N#CCC(OC#N)C1CC=CCC1: Diels-Alder reaction with 1,3-butadiene | -174.8 | -110.7
C=CC(CC#N)OC#N + chlorine, ClCl ⇌ C=CC(OC#N)C(Cl)C#N + hydrogen chloride, Cl: chlorination of a saturated carbon | -88.7 | -85.5
C=CC(CC#N)OC#N + methane, C ⇌ hydrogen cyanide, C#N + C=CC(CC)OC#N: exchange of groups with methane | 24.8 | 23.9
C=CC(CC#N)OC#N + bromine, BrBr ⇌ N#CCC(OC#N)C(Br)CBr: addition of bromine to the C=C bond | -112.4 | -61.1
C=CC(CC#N)OC#N + hydrogen bromide, Br ⇌ CC(Br)C(CC#N)OC#N: addition of hydrogen bromide to the C=C bond | -72.7 | -25.1
CC(C)C1CC(C(=O)O)CCC1=O + methane, C ⇌ CC1CCC(=O)C(C(C)C)C1 + formic acid, O=CO: exchange of groups with methane | 35.6 | 26.4
CC(C)C1CC(C(=O)O)CCC1=O + chlorine, ClCl ⇌ CC(C)C1CC(C(=O)O)CC(Cl)C1=O + hydrogen chloride, Cl: chlorination of a saturated carbon | -116.6 | -114.8
CC(C)C1CC(C(=O)O)CCC1=O + water, O ⇌ CC(C)C1CC(C(=O)O)CCC1(O)O: hydration of the carbonyl group | -14.7 | 34.1
CC(C)C1CC(C(=O)O)CCC1=O + hydrogen, [H][H] ⇌ CC(C)C1CC(C(=O)O)CCC1O: hydrogenation of the C=O bond | -62.0 | -26.5
CC(C)C1CC(C(=O)O)CCC1=O + hydroxylamine, NO ⇌ CC(C)C1CC(C(=O)O)CCC1=NO + water, O: oxime formation | -41.6 | -35.3
CC(C)C1CC(C(=O)O)CCC1=O + methylamine, CN ⇌ CNC(=O)C1CCC(=O)C(C(C)C)C1 + water, O: condensation of the acid with methylamine | -26.5 | -25.7
CC(C)C1CC(C(=O)O)CCC1=O + chlorine, ClCl ⇌ CC(C)(Cl)C1CC(C(=O)O)CCC1=O + hydrogen chloride, Cl: chlorination of a saturated carbon | -135.4 | -131.3
CC(C)C1CC(C(=O)O)CCC1=O + methanol, CO ⇌ COC1(O)CCC(C(=O)O)CC1C(C)C: addition of methanol to the carbonyl group | -25.1 | 29.4